Geometry (computed, isolated molecules, Å, at the energy minimum)

32
C10H19N3
H 2.7773 0.3602 -0.2291
H 0.1288 -2.5973 0.9767
C 1.8941 -0.0517 0.2642
H -2.7511 0.3124 -0.5340
C -0.8009 -2.1203 0.6791
C -0.6674 -0.0808 -0.1306
H -2.0308 -0.5271 1.5028
C -0.3461 1.8641 -2.2603
C 0.8375 1.0375 -1.7655
H -1.8325 1.7241 -0.0207
H 1.3308 -1.7292 2.3346
C -0.9776 -0.7084 1.2748
C -0.7153 -1.5102 -0.7379
N -1.6427 1.2377 -2.0280
H 0.5686 1.6041 0.2683
H 0.9312 0.1291 -2.3692
H 1.8733 -1.1160 0.0129
C 0.6584 0.6624 -0.2935
H -0.2529 2.0819 -3.3241
H 0.1505 -1.8158 -1.3239
H -1.6090 -1.6794 -1.3395
H 1.4897 -0.5032 3.5747
C -1.7903 0.8206 -0.6399
H -0.4525 0.5328 2.8074
H -1.6155 -2.8153 0.8687
H 1.7640 1.6031 -1.8936
N -0.2418 -0.3993 2.4800
N 2.1047 0.0650 1.6993
H -1.7312 0.4246 -2.6266
H -0.3501 2.8236 -1.7346
C 1.1830 -0.6710 2.5432
H 2.1159 1.0420 1.9643
SMILES: C1C[C@@H]2CNCN[C@@H]3CC[C@]23CN1

24
C8H13NOS
H -1.4376 -1.6516 -1.2413
H 1.2395 -1.1518 1.7194
H 1.2989 -2.5436 -0.1892
C 0.9294 0.4697 0.3056
H -1.1909 1.2687 2.0342
H -2.5699 1.8576 0.2919
C 0.3146 -2.1201 0.0238
H -0.4397 -0.7157 1.4777
H -0.2345 -2.8801 0.5810
N -0.7981 1.9162 1.3655
C 0.6341 1.6730 1.2009
H -0.2559 -2.7453 -1.9916
O -1.2773 0.5620 -0.5587
S 0.2699 0.9140 -2.6978
C -0.3800 -1.8730 -1.3527
C 0.4031 -0.6666 -1.7895
C -1.4994 1.8045 0.1213
H 1.0832 1.5518 2.1870
C 0.5027 -0.8868 0.9586
H 1.9848 0.4526 0.0308
H 1.0756 2.5616 0.7441
H -1.1852 2.6158 -0.5420
H 1.4643 -0.8915 -1.7450
C 0.0684 0.4788 -0.9339
SMILES: C1C[C@@H]2CNCO[C@@]23S[C@@H]3C1

24
C8H13NOS
H -0.1388 -0.7497 -1.4835
C -1.0704 -1.6914 0.1723
C 1.2721 1.3055 0.3666
H 0.4805 -2.8417 -0.4342
H -1.7735 1.0258 0.3624
H -1.5448 -1.4379 1.1218
C 0.8940 -2.1834 1.4278
H -0.1387 1.5883 -2.1553
H -1.8305 -2.1279 -0.4741
O 0.9326 -0.7527 1.5219
H 0.5802 -2.4922 2.4231
H -1.2826 2.7336 -1.4726
C -0.6096 1.9129 -1.2249
H 1.1092 3.1416 -0.7264
H -0.0484 2.9287 0.5755
H 1.8959 -2.5618 1.2198
H 1.7689 1.5623 1.2945
C 0.8019 -0.0883 0.3224
H -2.2302 0.4724 -1.2458
C -1.3785 0.7431 -0.6190
S 2.3335 0.2320 -0.6711
N -0.0202 -2.6745 0.4289
C -0.4542 -0.4586 -0.4792
C 0.4516 2.4140 -0.2507
SMILES: C1C[C@@H]2CNCO[C@@]23S[C@H]3C1

22
C7H13NO
C 0.4914 -1.0016 0.2455
H 1.2040 -1.5408 0.8704
H 0.0992 -1.5073 -2.9578
H 1.9755 0.5757 0.0974
C 0.3909 0.9921 1.5488
C 0.2176 1.1626 -0.9806
H -1.1392 0.0771 2.8168
N 0.3817 0.4138 -2.2241
H 1.0933 0.7097 2.3345
C -0.9601 0.2776 1.7627
H 1.3601 0.3954 -2.4864
H -0.8570 1.2556 -0.7993
H -1.0098 -1.9144 1.5294
H -1.7796 0.9075 1.4193
C -0.0861 -0.9322 -2.0555
H 0.2964 2.0782 1.5730
H 0.6060 2.1722 -1.1124
H -1.1636 -0.8876 -1.8725
C -0.8908 -1.0179 0.9253
C 0.8935 0.4779 0.2044
H -1.6779 -1.0377 0.1734
O 0.5543 -1.6558 -1.0125
SMILES: C1C[C@@H]2CNCO[C@@H]2C1

22
C7H13NO
C -0.1364 -0.2781 0.6381
H 2.8642 -0.5718 1.0621
C 1.7975 0.5687 -0.4666
O -0.3951 1.6400 -0.8357
C 0.2992 0.4297 -0.6355
H 0.5713 -2.2150 0.0301
C 0.8719 -1.4152 0.7105
C -1.6253 -0.5571 0.5549
H -1.8190 -1.2836 -0.2400
H -1.9613 0.7148 -1.7951
C -1.7929 1.3486 -0.9177
H -2.2891 2.3044 -1.0547
H 0.9613 -1.8500 1.7044
H 0.0864 -0.2444 -1.4831
N -2.3474 0.6771 0.2255
H -2.3273 1.3019 1.0216
C 2.1959 -0.7610 0.2244
H -2.0333 -0.9662 1.4785
H 1.9930 1.4233 0.1816
H 2.7253 -1.4200 -0.4607
H 0.0422 0.4203 1.4641
H 2.3189 0.7339 -1.4066
SMILES: C1C[C@@H]2CNCO[C@H]2C1

36
C12H21NO2
H -1.0941 -0.8978 -2.3511
C 0.2182 0.0647 2.0472
H 2.4728 -1.0576 2.8170
H 2.0772 -0.6579 -0.0998
H -0.7224 2.0395 -1.6697
H 1.7889 -2.6501 1.1297
H 1.3605 -0.8933 -2.9571
H 1.9564 0.4696 -3.9232
C -1.0768 0.1684 -2.5965
C -1.8465 0.8806 -0.2932
H 1.5880 -2.2014 3.8500
C 1.5028 -1.5382 2.9934
H -2.7488 1.2974 -0.7466
N -0.0985 0.3724 -3.6626
H 0.8371 -1.4639 -1.0316
C 1.0014 -0.6724 -0.2990
H -2.4776 2.1349 1.3365
O 1.5620 0.9386 -2.0143
H 0.2859 -2.9991 1.9874
C 0.2742 -1.0584 0.9884
H -2.0824 -0.1652 -0.0888
H -1.0661 1.3757 3.0967
C 0.9903 -2.2113 1.7269
H -1.8719 -0.0123 2.3901
H -0.1795 1.3218 -4.0059
O 0.5242 -0.5586 3.2908
H -0.8316 2.4172 0.8478
H -0.7420 -1.3709 0.7567
C 1.2352 0.1717 -3.1676
C 0.6860 0.6969 -0.9049
H 1.0045 0.8038 1.8359
C -1.1191 0.7575 2.1990
C -1.5657 1.6257 1.0234
C -0.7509 0.9899 -1.3525
H 0.9765 1.4577 -0.1804
H -2.0682 0.4246 -2.9721
SMILES: C1C[C@@H]2CNCO[C@@H]2C[C@H]2CCO[C@@H]2C1